## Reaction thermochemistry (computed, gas phase, 298.15 K, from a machine-learned potential, ±3 kJ/mol)

reaction	type	ΔH (kJ/mol)
isopropenylcyclopropane (C=C(C)C1CC1) + hydrogen chloride (Cl) = CC(CCl)C1CC1	reverse of the loss of hydrogen chloride	-56.3
ethane (CC) + ClCCC1CC1 = CC(CCl)C1CC1 + methane (C)	reverse of the exchange of groups with methane	-19.8
ethylcyclopropane (CCC1CC1) + chloroethane (CCCl) = CC(CCl)C1CC1 + methane (C)	reverse of the exchange of groups with methane	-20.4
CC(CO)C1CC1 + hydrogen chloride (Cl) = CC(CCl)C1CC1 + water (O)	reverse of the exchange of chlorine for hydroxyl	-26.0
CC(C)C(C)CCl = CC(CCl)C1CC1 + hydrogen ([H][H])	reverse of the opening of the three-membered ring with hydrogen	150.4
CCCC(C)CCl = CC(CCl)C1CC1 + hydrogen ([H][H])	reverse of the opening of the three-membered ring with hydrogen	148.6
CC(CCl)C1(Cl)CC1 + hydrogen chloride (Cl) = CC(CCl)C1CC1 + chlorine (ClCl)	reverse of the chlorination of a saturated carbon	125.3
CC(CCl)C1CC1Cl + hydrogen chloride (Cl) = CC(CCl)C1CC1 + chlorine (ClCl)	reverse of the chlorination of a saturated carbon	117.9
FC(F)C1C=CCC(Cl)C1 = FC(F)C1C=CCC=C1 + hydrogen chloride (Cl)	reverse of the addition of hydrogen chloride to the C=C bond	59.0
FC(F)C1C=CCCC1Cl = FC(F)C1C=CCC=C1 + hydrogen chloride (Cl)	reverse of the addition of hydrogen chloride to the C=C bond	57.1
OC1CCC=CC1C(F)F = FC(F)C1C=CCC=C1 + water (O)	reverse of the addition of water to the C=C bond	38.6
FC(F)C1C=CCC(Br)C1Br = FC(F)C1C=CCC=C1 + bromine (BrBr)	reverse of the addition of bromine to the C=C bond	113.3
OC1CC=CC(C(F)F)C1 = FC(F)C1C=CCC=C1 + water (O)	reverse of the addition of water to the C=C bond	38.0
CC1C=CCC=C1 + FCF = FC(F)C1C=CCC=C1 + methane (C)	reverse of the exchange of groups with methane	-38.7
FC(F)C1C=CCC(Br)C1 = FC(F)C1C=CCC=C1 + hydrogen bromide (Br)	reverse of the addition of hydrogen bromide to the C=C bond	66.6
FC(F)C1C=CCCC1Br = FC(F)C1C=CCC=C1 + hydrogen bromide (Br)	reverse of the addition of hydrogen bromide to the C=C bond	64.6
NCN1CC(N)CC1Cl + hydrogen chloride (Cl) = NCN1CCC(N)C1 + chlorine (ClCl)	reverse of the chlorination of a saturated carbon	154.1
NCN1CC(N)C(Cl)C1 + hydrogen chloride (Cl) = NCN1CCC(N)C1 + chlorine (ClCl)	reverse of the chlorination of a saturated carbon	129.0
COC(=O)c1nonc1F + water (O) = O=C(O)c1nonc1F + methanol (CO)	reverse of the esterification with methanol	24.3
Fc1cnon1 + carbon dioxide (O=C=O) = O=C(O)c1nonc1F	reverse of the loss of carbon dioxide	48.3
CNC(=O)c1nonc1F + water (O) = O=C(O)c1nonc1F + methylamine (CN)	reverse of the condensation of the acid with methylamine	49.1